## Tautomers (calculated, isolated molecules, 298.15 K, from a machine-learned potential, ±1.5 kJ/mol)

{"tautomer_a": "OC=C(O)CB(O)O", "tautomer_b": "O=C(CO)CB(O)O", "delta_h_a_to_b_kj_per_mol": -50, "delta_g_a_to_b_kj_per_mol": -49}
{"tautomer_a": "OCC(O)=CB(O)O", "tautomer_b": "O=C(CO)CB(O)O", "delta_h_a_to_b_kj_per_mol": -38, "delta_g_a_to_b_kj_per_mol": -38}
{"tautomer_a": "O=CC(O)CB(O)O", "tautomer_b": "O=C(CO)CB(O)O", "delta_h_a_to_b_kj_per_mol": -23, "delta_g_a_to_b_kj_per_mol": -24}
{"tautomer_a": "OC=C(O)CC(F)(F)F", "tautomer_b": "O=C(CO)CC(F)(F)F", "delta_h_a_to_b_kj_per_mol": -26, "delta_g_a_to_b_kj_per_mol": -27}
{"tautomer_a": "OCC(O)=CC(F)(F)F", "tautomer_b": "O=C(CO)CC(F)(F)F", "delta_h_a_to_b_kj_per_mol": -42, "delta_g_a_to_b_kj_per_mol": -43}
{"tautomer_a": "O=CC(O)CC(F)(F)F", "tautomer_b": "O=C(CO)CC(F)(F)F", "delta_h_a_to_b_kj_per_mol": -9, "delta_g_a_to_b_kj_per_mol": -10}
{"tautomer_a": "O=CC(O)CC1CO1", "tautomer_b": "O=C(CO)CC1CO1", "delta_h_a_to_b_kj_per_mol": -13, "delta_g_a_to_b_kj_per_mol": -15}
{"tautomer_a": "OC=C(O)CC1CO1", "tautomer_b": "O=C(CO)CC1CO1", "delta_h_a_to_b_kj_per_mol": -25, "delta_g_a_to_b_kj_per_mol": -29}
{"tautomer_a": "OCC(O)=CC1CO1", "tautomer_b": "O=C(CO)CC1CO1", "delta_h_a_to_b_kj_per_mol": -33, "delta_g_a_to_b_kj_per_mol": -35}
{"tautomer_a": "OCC(O)C=S", "tautomer_b": "O=C(CO)CS", "delta_h_a_to_b_kj_per_mol": -52, "delta_g_a_to_b_kj_per_mol": -55}
{"tautomer_a": "O=CC(O)CS", "tautomer_b": "O=C(CO)CS", "delta_h_a_to_b_kj_per_mol": -7, "delta_g_a_to_b_kj_per_mol": -10}
{"tautomer_a": "OCC(O)=CS", "tautomer_b": "O=C(CO)CS", "delta_h_a_to_b_kj_per_mol": -31, "delta_g_a_to_b_kj_per_mol": -32}
{"tautomer_a": "OC=C(O)CS", "tautomer_b": "O=C(CO)CS", "delta_h_a_to_b_kj_per_mol": -27, "delta_g_a_to_b_kj_per_mol": -29}
{"tautomer_a": "OC(=CBr)CS", "tautomer_b": "O=C(CS)CBr", "delta_h_a_to_b_kj_per_mol": -31, "delta_g_a_to_b_kj_per_mol": -32}
{"tautomer_a": "OC(=CS)CBr", "tautomer_b": "O=C(CS)CBr", "delta_h_a_to_b_kj_per_mol": -22, "delta_g_a_to_b_kj_per_mol": -24}
{"tautomer_a": "OC(C=S)CBr", "tautomer_b": "O=C(CS)CBr", "delta_h_a_to_b_kj_per_mol": -47, "delta_g_a_to_b_kj_per_mol": -50}
{"tautomer_a": "OC(=CC(F)(F)F)CS", "tautomer_b": "O=C(CS)CC(F)(F)F", "delta_h_a_to_b_kj_per_mol": -36, "delta_g_a_to_b_kj_per_mol": -37}
{"tautomer_a": "OC(=CS)CC(F)(F)F", "tautomer_b": "O=C(CS)CC(F)(F)F", "delta_h_a_to_b_kj_per_mol": -21, "delta_g_a_to_b_kj_per_mol": -22}
{"tautomer_a": "OC(C=S)CC(F)(F)F", "tautomer_b": "O=C(CS)CC(F)(F)F", "delta_h_a_to_b_kj_per_mol": -49, "delta_g_a_to_b_kj_per_mol": -52}
{"tautomer_a": "OC(=CS)CC1CC1", "tautomer_b": "O=C(CS)CC1CC1", "delta_h_a_to_b_kj_per_mol": -23, "delta_g_a_to_b_kj_per_mol": -26}
{"tautomer_a": "OC(C=S)CC1CC1", "tautomer_b": "O=C(CS)CC1CC1", "delta_h_a_to_b_kj_per_mol": -53, "delta_g_a_to_b_kj_per_mol": -56}
{"tautomer_a": "OC(=CC1CC1)CS", "tautomer_b": "O=C(CS)CC1CC1", "delta_h_a_to_b_kj_per_mol": -33, "delta_g_a_to_b_kj_per_mol": -35}
{"tautomer_a": "OC(=CCl)CS", "tautomer_b": "O=C(CS)CCl", "delta_h_a_to_b_kj_per_mol": -26, "delta_g_a_to_b_kj_per_mol": -28}
{"tautomer_a": "OC(C=S)CCl", "tautomer_b": "O=C(CS)CCl", "delta_h_a_to_b_kj_per_mol": -44, "delta_g_a_to_b_kj_per_mol": -47}
{"tautomer_a": "OC(=CS)CCl", "tautomer_b": "O=C(CS)CCl", "delta_h_a_to_b_kj_per_mol": -22, "delta_g_a_to_b_kj_per_mol": -24}
{"tautomer_a": "OC(=CS)CS", "tautomer_b": "O=C(CS)CS", "delta_h_a_to_b_kj_per_mol": -25, "delta_g_a_to_b_kj_per_mol": -26}
{"tautomer_a": "OC(C=S)CS", "tautomer_b": "O=C(CS)CS", "delta_h_a_to_b_kj_per_mol": -52, "delta_g_a_to_b_kj_per_mol": -54}
{"tautomer_a": "O=[N+]([O-])CC(O)C=S", "tautomer_b": "O=C(CS)C[N+](=O)[O-]", "delta_h_a_to_b_kj_per_mol": -43, "delta_g_a_to_b_kj_per_mol": -46}
{"tautomer_a": "[O-][N+](O)=C=C(O)CS", "tautomer_b": "O=C(CS)C[N+](=O)[O-]", "delta_h_a_to_b_kj_per_mol": -189, "delta_g_a_to_b_kj_per_mol": -185}
{"tautomer_a": "O=[N+]([O-])CC(O)=CS", "tautomer_b": "O=C(CS)C[N+](=O)[O-]", "delta_h_a_to_b_kj_per_mol": -17, "delta_g_a_to_b_kj_per_mol": -18}
{"tautomer_a": "O=C(C=[N+]([O-])O)CS", "tautomer_b": "O=C(CS)C[N+](=O)[O-]", "delta_h_a_to_b_kj_per_mol": -17, "delta_g_a_to_b_kj_per_mol": -19}
{"tautomer_a": "OC(O)=CC(O)=CBr", "tautomer_b": "O=C(O)CC(=O)CBr", "delta_h_a_to_b_kj_per_mol": -98, "delta_g_a_to_b_kj_per_mol": -100}
{"tautomer_a": "O=C(C=C(O)O)CBr", "tautomer_b": "O=C(O)CC(=O)CBr", "delta_h_a_to_b_kj_per_mol": -20, "delta_g_a_to_b_kj_per_mol": -24}
{"tautomer_a": "O=C(O)C=C(O)CBr", "tautomer_b": "O=C(O)CC(=O)CBr", "delta_h_a_to_b_kj_per_mol": 8, "delta_g_a_to_b_kj_per_mol": 4}
{"tautomer_a": "O=C(O)CC(O)=CBr", "tautomer_b": "O=C(O)CC(=O)CBr", "delta_h_a_to_b_kj_per_mol": -33, "delta_g_a_to_b_kj_per_mol": -34}
{"tautomer_a": "O=C(O)C=C(O)CS", "tautomer_b": "O=C(O)CC(=O)CS", "delta_h_a_to_b_kj_per_mol": 9, "delta_g_a_to_b_kj_per_mol": 4}
{"tautomer_a": "OC(O)=CC(O)=CS", "tautomer_b": "O=C(O)CC(=O)CS", "delta_h_a_to_b_kj_per_mol": -87, "delta_g_a_to_b_kj_per_mol": -91}
{"tautomer_a": "O=C(C=C(O)O)CS", "tautomer_b": "O=C(O)CC(=O)CS", "delta_h_a_to_b_kj_per_mol": -20, "delta_g_a_to_b_kj_per_mol": -25}
{"tautomer_a": "OC(O)=CC(O)C=S", "tautomer_b": "O=C(O)CC(=O)CS", "delta_h_a_to_b_kj_per_mol": -136, "delta_g_a_to_b_kj_per_mol": -141}